Conformers of CS(=O)(=O)C(=O)CC(=O)Oc1ccccc1 (computed, isolated molecules, atoms numbered as in the SMILES, hydrogens last, machine-learned potential, ±0.004 eV)

conformer: shape | energy above the lowest (eV)
- 1: C1-S2-C5-O6 -18°; S2-C5-C7-C8 -75°; C5-C7-C8-O9 151°; C7-C8-O10-C11 175°; C8-O10-C11-C12 115° | 0.000
- 2: C1-S2-C5-O6 -54°; S2-C5-C7-C8 -66°; C5-C7-C8-O9 -26°; C7-C8-O10-C11 -173°; C8-O10-C11-C12 -113° | 0.001
- 3: C1-S2-C5-O6 -39°; S2-C5-C7-C8 -70°; C5-C7-C8-O9 156°; C7-C8-O10-C11 174°; C8-O10-C11-C12 116° | 0.006
- 4: C1-S2-C5-O6 2°; S2-C5-C7-C8 -178°; C5-C7-C8-O9 -97°; C7-C8-O10-C11 -172°; C8-O10-C11-C12 -110° | 0.018